Molecules relaxed and distorted: calculated positions (Å); atoms in the order of the SMILES, hydrogens last

FC(F)(F)O/C=C/c1ccccc1

1.763 eV higher:
Positions:
F1 2.139 0.976 -3.479
C2 3.086 0.287 -2.618
F3 3.966 -0.345 -3.312
F4 3.689 1.191 -1.850
O5 2.415 -0.543 -1.900
C6 1.356 -0.044 -1.052
C7 0.553 -0.885 -0.472
C8 -0.530 -0.485 0.432
C9 -0.563 0.882 1.068
C10 -1.625 1.186 1.929
C11 -2.558 0.274 2.139
C12 -2.652 -0.895 1.556
C13 -1.538 -1.219 0.721
H14 1.361 1.043 -1.022
H15 0.603 -1.949 -0.694
H16 0.302 1.467 0.955
H17 -1.546 2.176 2.427
H18 -3.445 0.657 2.881
H19 -3.480 -1.562 1.727
H20 -1.613 -2.259 0.276

Relaxed:
Positions:
F1 2.222 0.970 -3.441
C2 3.040 0.320 -2.613
F3 3.933 -0.335 -3.325
F4 3.669 1.246 -1.885
O5 2.385 -0.572 -1.844
C6 1.389 -0.043 -1.038
C7 0.546 -0.867 -0.423
C8 -0.522 -0.430 0.481
C9 -0.522 0.826 1.098
C10 -1.569 1.208 1.923
C11 -2.632 0.341 2.159
C12 -2.634 -0.916 1.567
C13 -1.587 -1.298 0.738
H14 1.376 1.034 -0.955
H15 0.637 -1.928 -0.619
H16 0.311 1.500 0.953
H17 -1.551 2.182 2.393
H18 -3.444 0.640 2.806
H19 -3.451 -1.600 1.748
H20 -1.595 -2.275 0.274

CC(C)c1ccc(Cl)[nH]1

Relaxed:
Positions:
C1 -1.948 0.672 -0.479
C2 -0.901 0.422 0.606
C3 -0.350 1.744 1.142
C4 0.191 -0.478 0.126
C5 0.590 -1.719 0.559
C6 1.691 -2.142 -0.243
C7 1.917 -1.134 -1.138
Cl8 3.082 -0.988 -2.380
N9 1.016 -0.130 -0.919
H10 -1.514 1.215 -1.321
H11 -2.770 1.272 -0.089
H12 -2.351 -0.266 -0.857
H13 -1.381 -0.108 1.431
H14 0.390 1.573 1.921
H15 -1.153 2.356 1.552
H16 0.126 2.318 0.345
H17 0.141 -2.267 1.369
H18 2.246 -3.060 -0.178
H19 0.979 0.720 -1.450

0.566 eV higher:
Positions:
C1 -1.913 0.691 -0.489
C2 -0.891 0.454 0.603
C3 -0.395 1.764 1.143
C4 0.204 -0.497 0.091
C5 0.616 -1.736 0.589
C6 1.676 -2.100 -0.209
C7 1.918 -1.134 -1.093
Cl8 3.094 -0.958 -2.398
N9 1.016 -0.136 -0.865
H10 -1.507 1.193 -1.329
H11 -2.760 1.276 -0.073
H12 -2.374 -0.284 -0.883
H13 -1.388 -0.092 1.433
H14 0.391 1.554 1.917
H15 -1.153 2.352 1.565
H16 0.108 2.293 0.365
H17 0.143 -2.242 1.365
H18 2.228 -3.055 -0.205
H19 0.953 0.713 -1.448

C#CCc1cccs1

0.177 eV higher:
Positions:
C1 2.279 1.496 1.931
C2 1.218 0.935 1.782
C3 -0.019 0.237 1.513
C4 -0.266 -0.231 0.124
C5 -1.327 -0.024 -0.654
C6 -1.194 -0.641 -1.926
C7 -0.009 -1.214 -2.123
S8 0.952 -1.104 -0.723
H9 3.220 2.021 2.092
H10 -0.077 -0.659 2.207
H11 -0.847 0.888 1.810
H12 -2.187 0.540 -0.300
H13 -1.991 -0.548 -2.679
H14 0.333 -1.715 -2.999

Relaxed:
Positions:
C1 2.284 1.489 1.941
C2 1.231 0.931 1.764
C3 -0.036 0.236 1.540
C4 -0.238 -0.206 0.118
C5 -1.346 -0.016 -0.657
C6 -1.226 -0.601 -1.949
C7 -0.026 -1.225 -2.123
S8 0.962 -1.101 -0.729
H9 3.211 1.983 2.095
H10 -0.087 -0.624 2.212
H11 -0.863 0.895 1.809
H12 -2.213 0.529 -0.314
H13 -1.990 -0.554 -2.709
H14 0.337 -1.739 -2.997

N#CCC[C@H]([SiH3])Br

Relaxed:
Positions:
N1 2.611 0.527 2.018
C2 2.309 0.176 0.960
C3 1.859 -0.269 -0.360
C4 0.372 -0.629 -0.344
C5 -0.541 0.519 0.056
Si6 -2.360 0.045 0.142
Br7 -0.409 1.976 -1.255
H8 2.046 0.531 -1.076
H9 2.454 -1.131 -0.657
H10 0.212 -1.444 0.366
H11 0.093 -0.996 -1.332
H12 -0.206 0.967 0.992
H13 -2.511 -1.017 1.158
H14 -2.765 -0.473 -1.177
H15 -3.167 1.219 0.511

1.120 eV higher:
Positions:
N1 2.567 0.555 2.020
C2 2.255 0.259 0.947
C3 1.961 -0.248 -0.319
C4 0.346 -0.674 -0.353
C5 -0.607 0.552 0.001
Si6 -2.306 0.020 0.167
Br7 -0.398 2.016 -1.256
H8 2.121 0.618 -1.120
H9 2.363 -1.135 -0.639
H10 0.190 -1.413 0.316
H11 0.072 -1.032 -1.280
H12 -0.174 0.957 0.917
H13 -2.485 -0.996 1.158
H14 -2.788 -0.388 -1.134
H15 -3.134 1.251 0.499

CO[C@@H]1C=C[C@H](P(C)C)C=C1

Relaxed:
Positions:
C1 0.952 -1.801 1.973
O2 2.231 -1.296 1.653
C3 2.239 -0.411 0.530
C4 1.452 0.837 0.793
C5 0.527 1.323 -0.038
C6 0.123 0.655 -1.310
P7 -1.710 0.284 -1.462
C8 -2.048 -0.495 0.163
C9 -2.423 1.951 -1.155
C10 0.878 -0.612 -1.558
C11 1.805 -1.098 -0.730
H12 1.084 -2.446 2.839
H13 0.252 -1.001 2.225
H14 0.532 -2.386 1.150
H15 3.297 -0.149 0.445
H16 1.694 1.369 1.706
H17 0.038 2.257 0.210
H18 0.291 1.339 -2.150
H19 -1.710 0.119 0.998
H20 -3.122 -0.659 0.250
H21 -1.554 -1.464 0.211
H22 -2.116 2.632 -1.947
H23 -2.138 2.368 -0.190
H24 -3.509 1.870 -1.189
H25 0.631 -1.155 -2.463
H26 2.306 -2.030 -0.961

0.984 eV higher:
Positions:
C1 0.963 -1.792 1.981
O2 2.134 -1.288 1.617
C3 2.228 -0.396 0.521
C4 1.491 0.836 0.830
C5 0.572 1.291 -0.043
C6 0.184 0.609 -1.300
P7 -1.657 0.270 -1.471
C8 -2.088 -0.478 0.151
C9 -2.380 1.965 -1.141
C10 0.880 -0.631 -1.492
C11 1.829 -1.153 -0.662
H12 1.033 -2.421 2.809
H13 0.243 -1.068 2.241
H14 0.556 -2.423 1.169
H15 3.354 -0.204 0.484
H16 1.755 1.393 1.706
H17 0.063 2.211 0.233
H18 0.303 1.330 -2.191
H19 -1.709 0.088 0.961
H20 -3.099 -0.657 0.167
H21 -1.563 -1.463 0.261
H22 -2.141 2.592 -1.959
H23 -2.187 2.430 -0.176
H24 -3.507 1.882 -1.183
H25 0.642 -1.140 -2.449
H26 2.251 -2.048 -0.969

N#C[C@H]1CC[C@H]1C1CC1

0.371 eV higher:
Positions:
N1 -1.508 -2.761 0.481
C2 -0.576 -2.123 0.580
C3 0.675 -1.320 0.598
C4 1.598 -1.610 -0.573
C5 0.962 -0.484 -1.330
C6 0.446 0.103 -0.064
C7 -0.955 0.744 0.074
C8 -1.256 1.577 1.218
C9 -1.031 2.243 -0.107
H10 1.072 -1.314 1.639
H11 1.564 -2.655 -0.990
H12 2.634 -1.377 -0.316
H13 0.143 -0.860 -1.935
H14 1.586 0.173 -2.002
H15 1.198 0.761 0.402
H16 -1.724 0.159 -0.401
H17 -2.267 1.539 1.632
H18 -0.548 1.772 1.991
H19 -0.116 2.784 -0.224
H20 -1.907 2.663 -0.637

Relaxed:
Positions:
N1 -1.515 -2.764 0.504
C2 -0.550 -2.126 0.568
C3 0.655 -1.309 0.611
C4 1.612 -1.614 -0.574
C5 0.945 -0.468 -1.362
C6 0.431 0.105 -0.022
C7 -0.917 0.739 0.047
C8 -1.268 1.596 1.229
C9 -1.032 2.229 -0.115
H10 1.069 -1.339 1.615
H11 1.576 -2.617 -0.989
H12 2.634 -1.369 -0.294
H13 0.113 -0.838 -1.960
H14 1.577 0.167 -1.976
H15 1.181 0.774 0.406
H16 -1.722 0.145 -0.368
H17 -2.280 1.556 1.601
H18 -0.509 1.734 1.986
H19 -0.116 2.785 -0.253
H20 -1.885 2.616 -0.650

COc1ccc(/C=C/C=C/C=C/O)cc1

0.619 eV higher:
Positions:
C1 0.471 0.754 -6.040
O2 -0.001 -0.174 -5.164
C3 0.082 0.062 -3.825
C4 -0.421 -0.899 -3.009
C5 -0.385 -0.739 -1.576
C6 0.159 0.431 -1.053
C7 0.238 0.601 0.402
C8 -0.171 -0.229 1.379
C9 -0.024 0.054 2.801
C10 -0.426 -0.747 3.786
C11 -0.265 -0.530 5.220
C12 -0.699 -1.393 6.127
O13 -0.590 -1.206 7.478
C14 0.691 1.348 -1.940
C15 0.615 1.195 -3.268
H16 1.524 0.952 -5.900
H17 -0.017 1.787 -5.912
H18 0.296 0.434 -7.018
H19 -0.860 -1.810 -3.459
H20 -0.789 -1.560 -0.985
H21 0.714 1.574 0.739
H22 -0.600 -1.171 1.103
H23 0.412 0.986 3.029
H24 -0.851 -1.718 3.495
H25 0.182 0.432 5.487
H26 -1.118 -2.310 5.881
H27 -0.190 -0.376 7.616
H28 1.096 2.240 -1.522
H29 0.978 2.021 -3.930

Relaxed:
Positions:
C1 0.480 0.795 -6.036
O2 -0.036 -0.185 -5.158
C3 0.062 0.072 -3.827
C4 -0.443 -0.920 -2.978
C5 -0.389 -0.759 -1.609
C6 0.168 0.394 -1.032
C7 0.251 0.609 0.409
C8 -0.155 -0.233 1.379
C9 -0.025 0.057 2.786
C10 -0.417 -0.785 3.763
C11 -0.283 -0.510 5.174
C12 -0.681 -1.375 6.118
O13 -0.584 -1.193 7.461
C14 0.661 1.369 -1.897
C15 0.616 1.223 -3.282
H16 1.549 0.944 -5.876
H17 -0.041 1.746 -5.917
H18 0.314 0.415 -7.038
H19 -0.872 -1.807 -3.421
H20 -0.786 -1.542 -0.979
H21 0.696 1.553 0.713
H22 -0.601 -1.187 1.121
H23 0.418 1.011 3.056
H24 -0.860 -1.737 3.486
H25 0.162 0.436 5.467
H26 -1.129 -2.328 5.879
H27 -0.179 -0.339 7.630
H28 1.094 2.270 -1.480
H29 1.013 2.006 -3.910